Relaxed molecules, calculated positions (pm). Atoms in the order of the SMILES, hydrogens last

O/N=C\CC1CC1:

N2=C3 Z: O1 and C4 on the same side

16
O/N=C\CC1CC1
O 153.6 -133.3 -159.2
N 106.8 -20.4 -229.1
C 72.5 73.5 -149.9
C 75.0 72.7 -0.3
C -64.8 62.5 56.0
C -85.2 -4.9 188.6
C -129.9 -72.6 61.7
H 176.1 -192.8 -231.0
H 34.8 160.9 -201.8
H 122.3 164.8 34.5
H 134.9 -11.0 34.8
H -129.8 146.2 34.4
H 2.4 -44.3 238.1
H -161.1 34.2 254.6
H -71.6 -156.1 26.1
H -235.9 -79.1 42.6

CS(=O)(=O)C[C@H](CN)c1ccc(F)cc1:

C6 [C@H]: H21, C7, C9 anticlockwise seen from C5

29
CS(=O)(=O)C[C@H](CN)c1ccc(F)cc1
C 188.2 153.8 -316.1
S 162.4 1.3 -230.7
O 288.2 -42.2 -177.2
O 89.2 -85.7 -319.0
C 57.0 47.5 -95.1
C 45.6 -63.3 10.2
C -14.6 -193.0 -46.5
N -133.2 -168.2 -128.9
C -29.7 -8.5 129.3
C 38.5 17.1 248.2
C -26.9 69.5 359.3
C -162.2 95.6 349.4
F -226.6 146.2 455.9
C -233.6 71.3 233.4
C -166.5 19.5 123.2
H 248.6 128.7 -403.0
H 241.4 222.9 -251.4
H 92.2 193.9 -347.4
H -40.6 72.1 -136.9
H 101.3 136.6 -50.6
H 146.8 -87.1 43.3
H -43.0 -255.7 37.9
H 63.5 -245.9 -101.7
H -192.3 -250.1 -129.2
H -103.6 -153.3 -224.7
H 144.4 -4.3 254.6
H 25.1 89.8 451.7
H -339.3 93.0 230.3
H -220.4 -1.2 32.0

CN(/C=C/c1ccccc1)CC1CC1:

C3=C4 E: N2 and C5 on opposite sides

31
CN(/C=C/c1ccccc1)CC1CC1
C 190.0 9.3 -168.3
N 150.2 -67.4 -52.5
C 67.3 -6.2 38.8
C 26.6 122.3 37.4
C -53.2 184.3 143.1
C -64.9 130.5 272.0
C -144.2 191.6 368.0
C -212.7 309.2 338.9
C -200.4 365.2 212.2
C -121.7 303.4 115.8
C 128.0 -209.4 -74.2
C 8.2 -241.8 -159.8
C 3.6 -374.6 -229.8
C 22.8 -248.3 -309.2
H 262.0 -48.5 -225.8
H 237.6 101.7 -135.6
H 105.5 34.8 -233.3
H 36.3 -71.9 119.3
H 50.9 185.4 -47.1
H -9.8 41.2 298.2
H -151.6 147.9 466.7
H -273.9 357.0 414.1
H -252.3 456.9 188.1
H -113.3 347.2 17.2
H 217.7 -251.4 -120.6
H 117.2 -256.2 23.9
H -85.8 -203.5 -122.2
H -91.1 -425.4 -236.8
H 89.3 -439.5 -218.1
H -59.3 -213.6 -369.9
H 120.9 -229.9 -350.5

BrC1=NOCC1:

10
BrC1=NOCC1
Br -62.3 -222.9 185.1
C -2.1 -105.1 54.2
N 91.1 -138.8 -25.7
O 111.5 -33.3 -115.7
C 42.7 83.6 -65.5
C -63.4 29.2 28.9
H 115.1 145.4 -12.3
H 3.7 137.5 -151.3
H -161.3 16.7 -17.5
H -74.9 87.6 119.7